**Calculated conformers (gas phase, atoms numbered as in the SMILES, hydrogens last, from a machine-learned potential, ±0.4 kJ/mol)**

**NN[C@@H]1S[C@@]2(B(O)O)OC[C@H]2[C@]1(F)Cl**

conformer: shape | ΔE (kJ/mol)
1: H15-N1-N2-C3 90°; N1-N2-C3-S4 -71°; S4-C5-B6-O7 134°; C5-B6-O7-H19 -3°; C5-B6-O8-H20 6°; hydrogen bond O7-H···O9 2.21 Å | 0.00
2: H15-N1-N2-C3 -84°; N1-N2-C3-S4 -66°; S4-C5-B6-O7 121°; C5-B6-O7-H19 0°; C5-B6-O8-H20 -179°; hydrogen bond O7-H···O9 2.15 Å | 1.20
3: H15-N1-N2-C3 156°; N1-N2-C3-S4 -168°; S4-C5-B6-O7 -31°; C5-B6-O7-H19 4°; C5-B6-O8-H20 177° | 8.40
4: H15-N1-N2-C3 32°; N1-N2-C3-S4 -172°; S4-C5-B6-O7 134°; C5-B6-O7-H19 -4°; C5-B6-O8-H20 5°; hydrogen bond O7-H···O9 2.21 Å | 13.33

**NN[C@@H]1S[C@]2(B(O)O)OC[C@@H]2[C@@]1(F)Cl**

1: H15-N1-N2-C3 -73°; N1-N2-C3-S4 55°; S4-C5-B6-O7 59°; C5-B6-O7-H19 178°; C5-B6-O8-H20 0°; hydrogen bond O8-H···O9 2.13 Å | 0.00
2: H15-N1-N2-C3 145°; N1-N2-C3-S4 -70°; S4-C5-B6-O7 47°; C5-B6-O7-H19 -7°; C5-B6-O8-H20 4°; hydrogen bond O8-H···O9 2.19 Å | 0.35
3: H15-N1-N2-C3 152°; N1-N2-C3-S4 -159°; S4-C5-B6-O7 43°; C5-B6-O7-H19 -12°; C5-B6-O8-H20 7°; hydrogen bond O8-H···O9 2.16 Å | 10.84
4: H15-N1-N2-C3 -35°; N1-N2-C3-S4 -65°; S4-C5-B6-O7 131°; C5-B6-O7-H19 178°; C5-B6-O8-H20 -177° | 16.31
5: H15-N1-N2-C3 151°; N1-N2-C3-S4 -169°; S4-C5-B6-O7 -34°; C5-B6-O7-H19 -177°; C5-B6-O8-H20 176° | 18.66

**NN[C@@H]1S[C@]2(B(O)O)OC[C@H]2[C@@]1(F)Cl**

1: H15-N1-N2-C3 96°; N1-N2-C3-S4 70°; S4-C5-B6-O7 180°; C5-B6-O7-H19 177°; C5-B6-O8-H20 1° | 0.00
2: H15-N1-N2-C3 150°; N1-N2-C3-S4 56°; S4-C5-B6-O7 -152°; C5-B6-O7-H19 7°; C5-B6-O8-H20 -4°; hydrogen bond O7-H···O9 2.09 Å | 6.94

**C[C@@H](C=O)S(C)(=O)=O**

1: C1-C2-C3-O4 12°; C1-C2-S5-C6 -60° | 0.00
2: C1-C2-C3-O4 -145°; C1-C2-S5-C6 171° | 0.04
3: C1-C2-C3-O4 -11°; C1-C2-S5-C6 61° | 6.59
4: C1-C2-C3-O4 -90°; C1-C2-S5-C6 68° | 10.63

16
C[C@@H](C=O)S(C)(=O)=O conformer 1, 0.00 kJ/mol
C 1.3218 -0.5547 0.9374
C -0.0459 0.0991 0.9528
C -0.0090 1.6077 0.7953
O 0.9889 2.1993 0.4661
S -1.1556 -0.5753 -0.2865
C -0.3436 -0.2578 -1.8216
O -1.2181 -1.9928 -0.0966
O -2.3515 0.2162 -0.2423
H 1.8848 -0.2565 0.0563
H 1.8880 -0.2306 1.8077
H 1.2214 -1.6368 0.9605
H -0.6013 -0.1337 1.8668
H -0.9567 2.1313 0.9842
H -1.0456 -0.5839 -2.5856
H 0.5717 -0.8386 -1.8768
H -0.1491 0.8071 -1.9175

16
C[C@@H](C=O)S(C)(=O)=O conformer 2, 0.04 kJ/mol
C -1.5786 0.1203 1.2582
C -0.7314 0.1060 -0.0072
C -0.4903 1.4985 -0.5496
O -0.4281 1.7424 -1.7292
S 0.8643 -0.6158 0.3934
C 1.6355 -0.8288 -1.1777
O 1.5965 0.3743 1.1312
O 0.6314 -1.9099 0.9613
H -1.1077 0.7314 2.0266
H -2.5600 0.5342 1.0347
H -1.6992 -0.8888 1.6427
H -1.1643 -0.5140 -0.7918
H -0.3611 2.2848 0.2107
H 2.6318 -1.2062 -0.9596
H 1.6908 0.1272 -1.6902
H 1.0705 -1.5557 -1.7536

16
C[C@@H](C=O)S(C)(=O)=O conformer 3, 6.59 kJ/mol
C 1.3024 -0.9570 0.1729
C 0.4603 0.2334 0.5855
C 1.2872 1.5042 0.7584
O 2.4903 1.4841 0.7726
S -0.8459 0.6189 -0.5800
C -1.8549 -0.8297 -0.6058
O -1.6162 1.6850 -0.0071
O -0.2513 0.7742 -1.8743
H 1.6857 -0.8139 -0.8349
H 2.1502 -1.0435 0.8475
H 0.7294 -1.8807 0.2118
H -0.0615 0.0709 1.5339
H 0.7177 2.4338 0.8959
H -1.2906 -1.6616 -1.0150
H -2.2148 -1.0370 0.3981
H -2.6880 -0.5811 -1.2596

16
C[C@@H](C=O)S(C)(=O)=O conformer 4, 10.63 kJ/mol
C -0.2427 0.0617 1.6169
C -0.4122 -0.5992 0.2521
C -1.8777 -0.9469 0.0302
O -2.3265 -2.0114 0.3681
S 0.0941 0.4644 -1.0927
C 1.8448 0.6065 -0.9150
O -0.1732 -0.2480 -2.3077
O -0.4873 1.7580 -0.8754
H -0.7993 0.9955 1.6589
H -0.6160 -0.6131 2.3844
H 0.8041 0.2714 1.8279
H 0.1646 -1.5202 0.1682
H -2.5131 -0.1591 -0.4030
H 2.0821 1.1070 0.0185
H 2.2934 -0.3811 -0.9730
H 2.1649 1.2147 -1.7583